Calculated positions (Å) and forces (eV/Å, ±0.009), one bond to hydrogen stretched or pressed. Atoms in the order of the SMILES, hydrogens last

molecule,bond,relaxed length (Å),length (Å),"force on H, away from its neighbour (eV/Å)",energy above the relaxed shape (eV)
NC/C=C(/O)CC(=O)O,C6–H17,1.088,1.306,-3.973,0.531

**NC/C=C(/O)CC(=O)O**

atom x y z Fx Fy Fz
N1 1.786 -0.475 -0.671 -0.011 0.005 0.005
C2 1.281 0.896 -0.916 -0.002 0.010 0.001
C3 -0.197 0.882 -1.169 0.076 0.006 -0.012
C4 -1.081 0.577 -0.216 -0.248 0.062 0.210
O5 -2.410 0.516 -0.509 0.044 -0.014 -0.041
C6 -0.720 0.242 1.200 -2.118 1.618 2.077
C7 -0.886 -1.256 1.405 -0.276 0.075 0.203
O8 -1.888 -1.725 1.883 0.066 -0.043 -0.050
O9 0.123 -2.007 0.977 0.007 0.025 -0.003
H10 2.786 -0.453 -0.509 0.005 0.001 -0.003
H11 1.643 -1.030 -1.507 -0.002 -0.006 -0.004
H12 1.787 1.369 -1.759 0.003 0.002 -0.011
H13 1.525 1.488 -0.032 0.000 0.001 0.006
H14 -0.563 1.070 -2.169 0.000 -0.017 0.019
H15 -2.870 0.064 0.205 0.015 0.016 0.017
H16 0.302 0.543 1.415 -0.084 0.081 0.108
H17 -1.533 0.850 2.022 2.479 -1.840 -2.500
H18 0.780 -1.451 0.489 0.043 0.017 -0.020